## Geometry (calculated, gas phase, Å, at the energy minimum)

49
C15H25BrN3O4P
C -0.17 -1.41 3.10
C 0.17 -0.24 2.18
C -0.52 1.10 0.24
H -0.21 2.12 0.45
H -3.80 2.51 1.98
H 0.41 0.55 -3.98
H 2.91 -3.00 -3.21
O 0.88 1.00 4.12
H 1.96 -0.97 1.13
C -1.06 0.46 1.53
H -3.63 1.02 1.04
O 1.93 1.39 2.20
H -0.08 -2.73 -5.46
C -1.94 1.46 2.34
H -1.29 1.14 -0.53
C 1.96 -2.47 -3.17
N -1.18 2.66 2.68
H 1.58 0.88 -0.30
Br -3.72 1.81 4.62
O 0.98 -3.46 -2.90
H 2.36 2.03 2.78
C 1.01 0.76 2.95
H 2.27 -1.92 -1.14
O 2.54 -0.91 -4.94
H -0.92 -2.04 2.63
H 0.19 -3.00 -2.59
H -0.31 1.55 -2.73
C 0.90 -0.77 0.93
N 1.01 -1.16 -6.47
H 0.43 -1.73 0.67
C -3.09 1.89 1.43
H -2.72 2.47 0.59
H 1.46 1.38 -2.81
H -0.52 -1.09 4.07
C -2.47 0.74 3.57
C 1.71 -1.86 -4.51
C 0.69 0.24 -0.20
H -1.67 0.52 4.27
N 2.03 -0.48 -6.22
C 0.51 0.86 -2.94
H 0.72 -2.02 3.26
H -3.01 -0.17 3.32
P 0.37 -0.58 -1.81
H -0.69 2.53 3.56
H -1.81 3.43 2.82
H 2.79 -0.68 -2.29
C 2.01 -1.41 -2.07
C 0.75 -2.05 -5.44
H -1.72 -0.37 1.25

Structure: C[P@@](C[C@@H](O)c1cnno1)[C@H]1C[C@H]([C@](C)(N)CBr)[C@](C)(C(=O)O)C1

31
C10H10F3N4O3P
F -2.10 -1.74 4.33
H 1.67 2.40 -2.80
H -2.19 0.21 2.84
H 2.99 0.06 -2.00
H 0.72 -2.14 0.72
F -0.56 -0.27 4.64
C 1.58 1.72 -0.81
F -0.19 -2.33 5.14
C 0.82 2.52 0.98
N -1.98 0.57 0.84
P 0.34 -1.04 -1.99
C 1.66 1.45 -2.28
C -1.17 -1.61 -2.88
H -0.92 -1.75 -3.93
C -1.65 -0.09 1.95
N -1.38 0.29 -0.31
H -1.49 -2.56 -2.47
H -1.97 -0.88 -2.78
N 2.13 1.05 0.14
C -0.78 -1.53 4.28
N 1.62 1.58 1.34
C -0.68 -1.09 1.96
O 2.87 0.81 -2.60
H -0.48 1.20 -2.49
H 0.23 3.17 1.60
O 0.74 2.68 -0.36
H 0.50 0.51 -3.80
C 0.43 0.65 -2.72
C -0.06 -1.39 0.77
O -0.27 -1.81 3.05
C -0.45 -0.67 -0.36

Structure: C[P@@](C[C@H](O)c1nnco1)c1cc(OC(F)(F)F)cnn1

44
C15H20N5O2PS
H 0.30 -1.23 -1.49
C -4.06 0.21 -1.78
H 3.82 -0.02 1.25
C -1.11 3.36 -0.64
H -1.27 2.70 0.20
H 1.04 2.10 0.35
C 1.11 1.22 -0.29
H -0.81 -4.41 0.82
C 0.24 -1.46 -0.42
H -3.46 2.15 -1.08
O 3.15 0.19 -1.04
N 1.47 -2.10 0.04
C 2.19 0.99 4.46
C 1.08 -3.29 0.80
H -0.02 -4.29 -0.76
H 0.91 -3.00 1.84
H 0.91 0.70 -2.39
C 1.47 1.99 3.92
C 2.50 0.63 -0.12
H 1.88 -4.02 0.78
C 2.48 1.04 2.33
H 2.04 -2.35 -0.76
H -2.00 3.97 -0.81
O 2.85 0.36 3.43
S -0.11 0.10 0.45
C -1.90 1.12 -2.17
H -1.46 -2.10 0.78
C -0.22 -3.76 0.17
C -3.18 1.25 -1.62
H 0.83 2.70 4.42
N 1.67 2.03 2.55
N -2.37 -1.00 -2.98
C -0.92 -2.43 -0.11
H -0.29 4.05 -0.41
H -4.23 -1.78 -2.64
C -3.60 -0.91 -2.48
H -5.06 0.24 -1.38
N 3.04 0.61 1.16
C 0.87 1.58 -1.75
N -1.53 0.02 -2.84
H 2.36 0.61 5.45
H 1.70 2.22 -2.08
P -0.67 2.48 -2.19
H -1.63 -2.47 -0.94

Structure: C[P@@](C[C@@H](S[C@@H]1CCCN1)C(=O)Nc1ncco1)c1cccnn1